**Geometry and vibrations, computed (isolated molecules, Å, at the energy minimum)**

N#Cc1ccc(NC(=O)NCC(=O)O)cc1, C10H9N3O3:

Frequencies (harmonic, cm-1): 18, 29, 54, 60, 76, 112, 129, 164, 201, 247, 265, 309, 346, 398, 411, 443, 476, 509, 528, 548, 551, 559, 632, 653, 657, 729, 741, 768, 797, 831, 866, 868, 915, 965, 997, 1022, 1036, 1066, 1139, 1165, 1190, 1198, 1227, 1240, 1252, 1283, 1324, 1330, 1348, 1429, 1443, 1499, 1531, 1553, 1569, 1633, 1662, 1770, 1817, 2278, 3057, 3095, 3174, 3206, 3211, 3261, 3593, 3633, 3772
Zero-point energy: 5.075 eV
Entropy at 298.15 K (vibrations below 60 cm^-1 counted as 60): 516.4 J/(mol K)
Rotational constants (GHz): 2.594, 0.164, 0.155

25
C10H9N3O3
C -1.52 0.16 -1.46
C -2.20 0.66 -2.56
O -0.85 -1.42 0.83
O 3.27 -1.49 3.21
H 0.88 2.55 -1.23
H 3.17 -3.23 4.68
H -3.06 0.14 -2.94
H -0.33 3.42 -3.18
C -0.66 2.51 -2.70
C -2.49 2.34 -4.33
C 0.01 2.02 -1.60
C -1.78 1.84 -3.19
O 2.28 -3.16 4.32
C -0.41 0.84 -0.97
C 2.30 -2.15 3.44
C 0.09 -0.66 0.95
C 0.95 -1.96 2.80
H 0.71 -2.85 2.22
H 0.19 -1.87 3.57
H 1.93 -0.38 1.87
N 0.34 0.42 0.13
N -3.06 2.76 -5.25
H -1.85 -0.74 -0.98
H 1.09 1.03 0.40
N 1.01 -0.78 1.96

N#Cc1ccc(NC(=O)NF)cc1, C8H6FN3O:

Frequencies (harmonic, cm-1): 38, 46, 106, 125, 160, 184, 235, 274, 336, 410, 422, 475, 528, 547, 551, 575, 591, 657, 681, 730, 772, 834, 838, 866, 876, 968, 996, 1021, 1039, 1044, 1140, 1200, 1227, 1270, 1296, 1329, 1354, 1407, 1445, 1549, 1584, 1639, 1662, 1795, 2281, 3182, 3209, 3214, 3258, 3534, 3630
Zero-point energy: 3.666 eV
Entropy at 298.15 K (vibrations below 60 cm^-1 counted as 60): 441.1 J/(mol K)
Rotational constants (GHz): 2.802, 0.340, 0.304

19
C8H6FN3O
C 0.49 -0.20 -1.03
H 0.27 -1.52 -2.70
N 1.89 2.96 1.66
C -0.98 -0.64 0.83
F 0.86 3.15 2.60
C -0.08 -1.27 -1.71
C 0.04 0.12 0.25
C 1.51 2.06 0.63
O 2.11 2.11 -0.42
C -1.09 -2.02 -1.13
H 0.16 1.32 1.92
N 0.55 1.18 1.00
H 1.28 0.38 -1.49
N -2.14 -4.01 -2.41
H -2.33 -2.29 0.61
H 2.03 3.88 1.25
H -1.33 -0.39 1.83
C -1.67 -3.13 -1.84
C -1.54 -1.70 0.15

N#Cc1ccc(NC(N)=O)cc1, C8H7N3O:

Frequencies (harmonic, cm-1): 39, 57, 116, 125, 198, 267, 316, 348, 365, 411, 475, 480, 514, 543, 548, 552, 638, 665, 729, 763, 779, 831, 864, 870, 964, 995, 1014, 1037, 1111, 1140, 1198, 1227, 1271, 1322, 1329, 1354, 1441, 1546, 1566, 1631, 1641, 1662, 1796, 2278, 3175, 3207, 3211, 3258, 3587, 3636, 3704
Zero-point energy: 3.893 eV
Entropy at 298.15 K (vibrations below 60 cm^-1 counted as 60): 425.4 J/(mol K)
Rotational constants (GHz): 3.613, 0.425, 0.381

19
C8H7N3O
H -0.91 -4.29 -1.47
C 1.15 0.32 0.86
N -0.25 -3.73 -0.95
H -1.60 0.14 -1.12
C 0.15 -0.25 0.05
O -1.36 -1.93 -1.80
H 0.01 -4.11 -0.06
C 1.15 1.68 1.12
C -0.84 0.57 -0.49
H 1.92 2.11 1.75
H 1.92 -0.31 1.28
N 0.20 -1.63 -0.14
H 0.96 -2.10 0.32
C -0.83 1.93 -0.22
H -1.60 2.56 -0.64
N 0.16 5.04 1.08
C 0.16 2.49 0.58
C 0.16 3.90 0.85
C -0.55 -2.38 -1.02

NC(=O)NC(=O)NC1CCC1, C6H11N3O2:

Frequencies (harmonic, cm-1): 17, 49, 89, 90, 136, 189, 270, 326, 352, 388, 424, 458, 483, 557, 613, 647, 677, 733, 769, 784, 793, 824, 922, 931, 952, 960, 1004, 1060, 1076, 1112, 1162, 1200, 1209, 1248, 1255, 1263, 1278, 1285, 1301, 1322, 1395, 1483, 1493, 1519, 1524, 1605, 1641, 1767, 1786, 3058, 3062, 3077, 3116, 3127, 3132, 3145, 3515, 3600, 3640, 3724
Zero-point energy: 4.998 eV
Entropy at 298.15 K (vibrations below 60 cm^-1 counted as 60): 436.9 J/(mol K)
Rotational constants (GHz): 2.365, 0.561, 0.488

22
C6H11N3O2
C 1.47 -2.64 -1.33
N -0.09 0.01 0.20
O -1.61 -0.52 1.83
H 0.26 0.79 -0.33
C 0.13 -1.89 -1.51
N -1.36 1.65 1.27
C -1.03 0.29 1.12
H 2.34 -0.76 -0.64
H 0.23 -1.09 -2.24
H 1.31 -3.63 -0.92
H -0.15 -1.99 0.66
N -1.46 3.93 0.91
H -0.77 -2.46 -1.72
O -0.06 2.65 -0.34
H -1.00 4.73 0.53
C -0.89 2.73 0.55
C 0.32 -1.34 -0.08
H -1.85 4.03 1.83
C 1.83 -1.62 -0.22
H 2.36 -1.97 0.66
H 2.13 -2.70 -2.19
H -2.10 1.79 1.93